Bond lengths and angles of CC(=O)Cc1ccnc(C(C)=O)n1, calculated (gas phase, atoms numbered as in the SMILES, hydrogens last)

bond: length (Å)
C1-C2: 1.501
C2=O3: 1.210
C2-C4: 1.529
C4-C5: 1.501
C5:C6: 1.394
C6:C7: 1.383
C7:N8: 1.336
N8:C9: 1.332
C9-C10: 1.517
C10-C11: 1.502
C10=O12: 1.208
C9:N13: 1.334
N13:C5: 1.333

angle: value (degrees)
C1-C2-O3: 123.5
C1-C2-C4: 116.3
O3-C2-C4: 120.2
C2-C4-C5: 108.4
C4-C5-C6: 121.6
C4-C5-N13: 117.0
C6-C5-N13: 121.3
C5-C6-C7: 117.1
C6-C7-N8: 122.3
C7-N8-C9: 115.8
N8-C9-C10: 116.6
N8-C9-N13: 126.8
C10-C9-N13: 116.6
C9-C10-C11: 116.9